# Computed conformers (isolated molecules, atoms numbered as in the SMILES, hydrogens last, ±0.1 kcal/mol)

## CSC[C@H](F)C=O

conformer: shape, energy above the lowest (kcal/mol)
- 1: C1-S2-C3-C4 -81°; S2-C3-C4-F5 64°; C3-C4-C6-O7 -63°, 0.00
- 2: C1-S2-C3-C4 78°; S2-C3-C4-F5 -69°; C3-C4-C6-O7 -50°, 0.18
- 3: C1-S2-C3-C4 107°; S2-C3-C4-F5 67°; C3-C4-C6-O7 -56°, 0.56
- 4: C1-S2-C3-C4 -75°; S2-C3-C4-F5 -67°; C3-C4-C6-O7 -61°, 0.97
- 5: C1-S2-C3-C4 57°; S2-C3-C4-F5 168°; C3-C4-C6-O7 -114°, 1.51

## C[Si](C)(C)[C@H](C=O)CC#N

- 1: C1-Si2-C5-C6 -33°; Si2-C5-C6-O7 -105°; Si2-C5-C8-C9 -59°, 0.00
- 2: C1-Si2-C5-C6 -50°; Si2-C5-C6-O7 -99°; Si2-C5-C8-C9 -167°, 0.90
- 3: C1-Si2-C5-C6 166°; Si2-C5-C6-O7 -119°; Si2-C5-C8-C9 49°, 1.24
- 4: C1-Si2-C5-C6 173°; Si2-C5-C6-O7 77°; Si2-C5-C8-C9 -177°, 2.35

## C[Si](C)(C)[C@H](C=O)CC(F)(F)F

- 1: C1-Si2-C5-C6 71°; Si2-C5-C6-O7 -93°; Si2-C5-C8-C9 -154°; C5-C8-C9-F10 -56°, 0.00
- 2: C1-Si2-C5-C6 60°; Si2-C5-C6-O7 82°; Si2-C5-C8-C9 -166°; C5-C8-C9-F10 -178°, 1.03
- 3: C1-Si2-C5-C6 87°; Si2-C5-C6-O7 -107°; Si2-C5-C8-C9 -70°; C5-C8-C9-F10 69°, 1.13
- 4: C1-Si2-C5-C6 -174°; Si2-C5-C6-O7 -132°; Si2-C5-C8-C9 48°; C5-C8-C9-F10 168°, 3.55

## C[Si](C)(C)[C@H](C=O)CCCO

- 1: C1-Si2-C5-C6 -47°; Si2-C5-C6-O7 -99°; Si2-C5-C8-C9 -159°; C5-C8-C9-C10 -63°; C8-C9-C10-O11 -59°; hydrogen bond O11-H···O7 1.98 Å, 0.00
- 2: C1-Si2-C5-C6 71°; Si2-C5-C6-O7 -101°; Si2-C5-C8-C9 -170°; C5-C8-C9-C10 178°; C8-C9-C10-O11 -64°, 2.38
- 3: C1-Si2-C5-C6 67°; Si2-C5-C6-O7 -100°; Si2-C5-C8-C9 -176°; C5-C8-C9-C10 55°; C8-C9-C10-O11 53°, 2.74
- 4: C1-Si2-C5-C6 71°; Si2-C5-C6-O7 -100°; Si2-C5-C8-C9 -171°; C5-C8-C9-C10 177°; C8-C9-C10-O11 -62°, 2.76
- 5: C1-Si2-C5-C6 -51°; Si2-C5-C6-O7 -99°; Si2-C5-C8-C9 -171°; C5-C8-C9-C10 174°; C8-C9-C10-O11 61°, 3.57

## C[Si](C)(C)[C@H](C=O)CCl

- 1: C1-Si2-C5-C6 -46°; Si2-C5-C6-O7 -92°; Si2-C5-C8-Cl9 -167°, 0.00
- 2: C1-Si2-C5-C6 88°; Si2-C5-C6-O7 -104°; Si2-C5-C8-Cl9 -63°, 0.32
- 3: C1-Si2-C5-C6 53°; Si2-C5-C6-O7 80°; Si2-C5-C8-Cl9 -177°, 0.37
- 4: C1-Si2-C5-C6 -80°; Si2-C5-C6-O7 74°; Si2-C5-C8-Cl9 58°, 1.11
- 5: C1-Si2-C5-C6 -30°; Si2-C5-C6-O7 94°; Si2-C5-C8-Cl9 -59°, 2.51

## C[Si](C)(C)C[C@H](C=O)CC(=O)O

- 1: C1-Si2-C5-C6 -80°; Si2-C5-C6-C7 -169°; C5-C6-C7-O8 -116°; C5-C6-C9-C10 -175°; C6-C9-C10-O11 22°, 0.00
- 2: C1-Si2-C5-C6 -165°; Si2-C5-C6-C7 74°; C5-C6-C7-O8 -133°; C5-C6-C9-C10 -63°; C6-C9-C10-O11 -16°, 0.49